Conformers of CC(C)(C)c1cccc(/C=N/[C@H]2CN2)c1 (calculated, isolated molecules, atoms numbered as in the SMILES, hydrogens last, from a machine-learned potential, ±0.4 kJ/mol):

conformer	shape	energy above the lowest (kJ/mol)
1	C1-C2-C5-C6 -178°; C8-C9-C10-N11 -180°; C10-N11-C12-C13 150°	0.0
2	C1-C2-C5-C6 -2°; C8-C9-C10-N11 -179°; C10-N11-C12-C13 150°	0.4
3	C1-C2-C5-C6 -2°; C8-C9-C10-N11 0°; C10-N11-C12-C13 150°	0.8
4	C1-C2-C5-C6 -180°; C8-C9-C10-N11 1°; C10-N11-C12-C13 150°	0.9